Calculated effects of one substituent (gas phase, 298.15 K, from a machine-learned potential, ±0.5 kcal/mol)

Bond dissociation enthalpy:

substituent      molecule                  product                           bond dissociation enthalpy (kcal/mol)
vinyl            C=CC1CC(=O)N(C)C1         C=C[C]1CC(=O)N(C)C1 + [H]         82.9
phenyl           CN1CC(c2ccccc2)CC1=O      CN1C[C](c2ccccc2)CC1=O + [H]      84.6
ethynyl          C#CC1CC(=O)N(C)C1         C#C[C]1CC(=O)N(C)C1 + [H]         86.3
formyl           CN1CC(C=O)CC1=O           CN1C[C](C=O)CC1=O + [H]           87.5
acetyl           CC(=O)C1CC(=O)N(C)C1      CC(=O)[C]1CC(=O)N(C)C1 + [H]      87.8
cyano            CN1CC(C#N)CC1=O           CN1C[C](C#N)CC1=O + [H]           89.7
carboxy          CN1CC(C(=O)O)CC1=O        CN1C[C](C(=O)O)CC1=O + [H]        89.9
methoxycarbonyl  COC(=O)C1CC(=O)N(C)C1     COC(=O)[C]1CC(=O)N(C)C1 + [H]     90.1
carbamoyl        CN1CC(C(N)=O)CC1=O        CN1C[C](C(N)=O)CC1=O + [H]        90.7
dimethylamino    CN1CC(N(C)C)CC1=O         CN(C)[C]1CC(=O)N(C)C1 + [H]       91.2
amino            CN1CC(N)CC1=O             CN1C[C](N)CC1=O + [H]             91.3
methylthio       CSC1CC(=O)N(C)C1          CS[C]1CC(=O)N(C)C1 + [H]          91.4
mercapto         CN1CC(S)CC1=O             CN1C[C](S)CC1=O + [H]             92.4
nitro            CN1CC([N+](=O)[O-])CC1=O  CN1C[C]([N+](=O)[O-])CC1=O + [H]  93.3
acetamido        CC(=O)NC1CC(=O)N(C)C1     CC(=O)N[C]1CC(=O)N(C)C1 + [H]     93.4
cyclopropyl      CN1CC(C2CC2)CC1=O         CN1C[C](C2CC2)CC1=O + [H]         94.7
methoxy          COC1CC(=O)N(C)C1          CO[C]1CC(=O)N(C)C1 + [H]          94.9
hydroxy          CN1CC(O)CC1=O             CN1C[C](O)CC1=O + [H]             95.0
tert-butyl       CN1CC(C(C)(C)C)CC1=O      CN1C[C](C(C)(C)C)CC1=O + [H]      95.7
chloro           CN1CC(Cl)CC1=O            CN1C[C](Cl)CC1=O + [H]            96.0
methyl           CC1CC(=O)N(C)C1           C[C]1CC(=O)N(C)C1 + [H]           96.1
ethyl            CCC1CC(=O)N(C)C1          CC[C]1CC(=O)N(C)C1 + [H]          96.6
benzyl           CN1CC(Cc2ccccc2)CC1=O     CN1C[C](Cc2ccccc2)CC1=O + [H]     96.7
bromo            CN1CC(Br)CC1=O            CN1C[C](Br)CC1=O + [H]            96.8
isopropyl        CC(C)C1CC(=O)N(C)C1       CC(C)[C]1CC(=O)N(C)C1 + [H]       97.0
aminomethyl      CN1CC(CN)CC1=O            CN1C[C](CN)CC1=O + [H]            97.0
hydroxymethyl    CN1CC(CO)CC1=O            CN1C[C](CO)CC1=O + [H]            97.7
H                CN1CCCC1=O                CN1C[CH]CC1=O + [H]               98.0
methylsulfonyl   CN1CC(S(C)(=O)=O)CC1=O    CN1C[C](S(C)(=O)=O)CC1=O + [H]    98.2
acetoxy          CC(=O)OC1CC(=O)N(C)C1     CC(=O)O[C]1CC(=O)N(C)C1 + [H]     99.1
trifluoromethyl  CN1CC(C(F)(F)F)CC1=O      CN1C[C](C(F)(F)F)CC1=O + [H]      99.1
fluoro           CN1CC(F)CC1=O             CN1C[C](F)CC1=O + [H]             100.1

substituent      molecule           product                  bond dissociation enthalpy (kcal/mol)
trifluoromethyl  CC(Br)CCC(F)(F)F   C[CH]CCC(F)(F)F + [Br]   71.2
benzyl           CC(Br)CCCc1ccccc1  C[CH]CCCc1ccccc1 + [Br]  71.6
H                CCC(C)Br           C[CH]CC + [Br]           71.7
cyclobutyl       CC(Br)CCC1CCC1     C[CH]CCC1CCC1 + [Br]     71.7
amino            CC(Br)CCN          C[CH]CCN + [Br]          71.9
bromo            CC(Br)CCBr         C[CH]CCBr + [Br]         72.0
chloro           CC(Br)CCCl         C[CH]CCCl + [Br]         72.0
methylthio       CSCCC(C)Br         C[CH]CCSC + [Br]         72.1
hydroxymethyl    CC(Br)CCCO         C[CH]CCCO + [Br]         72.1
vinyl            C=CCCC(C)Br        C=CCC[CH]C + [Br]        72.1
chloromethyl     CC(Br)CCCCl        C[CH]CCCCl + [Br]        72.2
mercapto         CC(Br)CCS          C[CH]CCS + [Br]          72.3
propynyl         CC#CCCC(C)Br       CC#CCC[CH]C + [Br]       72.3
carboxy          CC(Br)CCC(=O)O     C[CH]CCC(=O)O + [Br]     72.4
methoxy          COCCC(C)Br         C[CH]CCOC + [Br]         72.4
acetyl           CC(=O)CCC(C)Br     C[CH]CCC(C)=O + [Br]     73.0
carbamoyl        CC(Br)CCC(N)=O     C[CH]CCC(N)=O + [Br]     73.3

Proton affinity:

substituent                molecule                         product                              proton affinity (kcal/mol)
cyano                      CC(=O)OCCC#N                     CC(=[OH+])OCCC#N                     193.8
trifluoromethoxy           CC(=O)OCCOC(F)(F)F               CC(=[OH+])OCCOC(F)(F)F               194.7
nitro                      CC(=O)OCC[N+](=O)[O-]            CC(=[OH+])OCC[N+](=O)[O-]            196.1
bromo                      CC(=O)OCCBr                      CC(=[OH+])OCCBr                      196.4
4-nitrophenyl              CC(=O)OCCc1ccc([N+](=O)[O-])cc1  CC(=[OH+])OCCc1ccc([N+](=O)[O-])cc1  197.0
4-cyanophenyl              CC(=O)OCCc1ccc(C#N)cc1           CC(=[OH+])OCCc1ccc(C#N)cc1           197.3
mercapto                   CC(=O)OCCS                       CC(=[OH+])OCCS                       197.4
4-pyridyl                  CC(=O)OCCc1ccncc1                CC(=[OH+])OCCc1ccncc1                199.5
silyl                      CC(=O)OCC[SiH3]                  CC(=[OH+])OCC[SiH3]                  199.5
4-(trifluoromethyl)phenyl  CC(=O)OCCc1ccc(C(F)(F)F)cc1      CC(=[OH+])OCCc1ccc(C(F)(F)F)cc1      200.1
ethyl                      CCCCOC(C)=O                      CCCCOC(C)=[OH+]                      200.2
isopropyl                  CC(=O)OCCC(C)C                   CC(=[OH+])OCCC(C)C                   200.3
cyclobutyl                 CC(=O)OCCC1CCC1                  CC(=[OH+])OCCC1CCC1                  200.5
ethynyl                    C#CCCOC(C)=O                     C#CCCOC(C)=[OH+]                     200.6
fluoromethyl               CC(=O)OCCCF                      CC(=[OH+])OCCCF                      200.9
vinyl                      C=CCCOC(C)=O                     C=CCCOC(C)=[OH+]                     201.0
tert-butyl                 CC(=O)OCCC(C)(C)C                CC(=[OH+])OCCC(C)(C)C                201.1
4-chlorophenyl             CC(=O)OCCc1ccc(Cl)cc1            CC(=[OH+])OCCc1ccc(Cl)cc1            201.3
propargyl                  C#CCCCOC(C)=O                    C#CCCCOC(C)=[OH+]                    201.4
cyclopropyl                CC(=O)OCCC1CC1                   CC(=[OH+])OCCC1CC1                   201.8
4-fluorophenyl             CC(=O)OCCc1ccc(F)cc1             CC(=[OH+])OCCc1ccc(F)cc1             202.6
dihydroxyboryl             CC(=O)OCCB(O)O                   CC(=[OH+])OCCB(O)O                   202.7
2-thienyl                  CC(=O)OCCc1cccs1                 CC(=[OH+])OCCc1cccs1                 202.9
carboxymethyl              CC(=O)OCCCC(=O)O                 CC(=[OH+])OCCCC(=O)O                 202.9
trimethylsilyl             CC(=O)OCC[Si](C)(C)C             CC(=[OH+])OCC[Si](C)(C)C             203.3
2-furyl                    CC(=O)OCCc1ccco1                 CC(=[OH+])OCCc1ccco1                 204.1
benzyl                     CC(=O)OCCCc1ccccc1               CC(=[OH+])OCCCc1ccccc1               205.0
phenyl                     CC(=O)OCCc1ccccc1                CC(=[OH+])OCCc1ccccc1                205.4
2-hydroxyethyl             CC(=O)OCCCCO                     CC(=[OH+])OCCCCO                     206.8
4-methylphenyl             CC(=O)OCCc1ccc(C)cc1             CC(=[OH+])OCCc1ccc(C)cc1             207.1
formyl                     CC(=O)OCCC=O                     CC(=[OH+])OCCC=O                     207.5
4-methoxyphenyl            COc1ccc(CCOC(C)=O)cc1            COc1ccc(CCOC(C)=[OH+])cc1            207.7
acetoxy                    CC(=O)OCCOC(C)=O                 CC(=O)OCCOC(C)=[OH+]                 208.2
phenoxy                    CC(=O)OCCOc1ccccc1               CC(=[OH+])OCCOc1ccccc1               209.2
4-aminophenyl              CC(=O)OCCc1ccc(N)cc1             CC(=[OH+])OCCc1ccc(N)cc1             209.6
oxiranyl                   CC(=O)OCCC1CO1                   CC(=[OH+])OCCC1CO1                   210.2
methoxy                    COCCOC(C)=O                      COCCOC(C)=[OH+]                      212.2
acetyl                     CC(=O)CCOC(C)=O                  CC(=O)CCOC(C)=[OH+]                  212.3
methoxycarbonyl            COC(=O)CCOC(C)=O                 COC(=O)CCOC(C)=[OH+]                 212.8
methoxymethyl              COCCCOC(C)=O                     COCCCOC(C)=[OH+]                     213.8